## Conformers, calculated (gas phase, atoms numbered as in the SMILES, hydrogens last, ±0.4 kJ/mol)

### C=C(C)[C@H](O)C(=O)Cc1ccc(C)cc1

conformer: shape, ΔE (kJ/mol)
- 1: C1-C2-C4-O5 -126°; C2-C4-O5-H22 -125°; C2-C4-C6-O7 124°; C4-C6-C8-C9 100°; C6-C8-C9-C10 62°; hydrogen bond O5-H···O7 1.97 Å, 0.0
- 2: C1-C2-C4-O5 -125°; C2-C4-O5-H22 -122°; C2-C4-C6-O7 121°; C4-C6-C8-C9 -63°; C6-C8-C9-C10 -61°; hydrogen bond O5-H···O7 1.97 Å, 1.4
- 3: C1-C2-C4-O5 -124°; C2-C4-O5-H22 -122°; C2-C4-C6-O7 121°; C4-C6-C8-C9 -70°; C6-C8-C9-C10 -65°; hydrogen bond O5-H···O7 1.97 Å, 1.5

### C=C(C)CC(=O)[C@H](O)[C@H]1CO1

- 1: C1-C2-C4-C5 -106°; C2-C4-C5-O6 -99°; C4-C5-C7-O8 -174°; C5-C7-O8-H20 -3°; C5-C7-C9-C10 -148°; hydrogen bond O8-H···O6 1.98 Å, 0.0
- 2: C1-C2-C4-C5 107°; C2-C4-C5-O6 73°; C4-C5-C7-O8 175°; C5-C7-O8-H20 5°; C5-C7-C9-C10 -152°; hydrogen bond O8-H···O6 1.97 Å, 0.4
- 3: C1-C2-C4-C5 111°; C2-C4-C5-O6 -4°; C4-C5-C7-O8 -179°; C5-C7-O8-H20 0°; C5-C7-C9-C10 -147°; hydrogen bond O8-H···O6 1.97 Å, 3.7
- 4: C1-C2-C4-C5 61°; C2-C4-C5-O6 -108°; C4-C5-C7-O8 -173°; C5-C7-O8-H20 -3°; C5-C7-C9-C10 -148°; hydrogen bond O8-H···O6 1.97 Å, 4.6

### C=C(C)CC(=O)[C@H](O)C=O

- 1: C1-C2-C4-C5 -110°; C2-C4-C5-O6 -101°; C4-C5-C7-O8 -172°; C5-C7-O8-H19 -5°; C5-C7-C9-O10 -72°; hydrogen bond O8-H···O6 1.98 Å, 0.0
- 2: C1-C2-C4-C5 -103°; C2-C4-C5-O6 -93°; C4-C5-C7-O8 17°; C5-C7-O8-H19 -125°; C5-C7-C9-O10 130°; hydrogen bond O8-H···O10 2.03 Å, 0.6
- 3: C1-C2-C4-C5 -115°; C2-C4-C5-O6 16°; C4-C5-C7-O8 -169°; C5-C7-O8-H19 -7°; C5-C7-C9-O10 -71°; hydrogen bond O8-H···O6 1.98 Å, 3.3
- 4: C1-C2-C4-C5 70°; C2-C4-C5-O6 -111°; C4-C5-C7-O8 -174°; C5-C7-O8-H19 -2°; C5-C7-C9-O10 -71°; hydrogen bond O8-H···O6 1.97 Å, 5.0

### C=C(C)CC(=O)[C@H](O)Cc1ccccc1

- 1: C1-C2-C4-C5 -120°; C2-C4-C5-O6 -125°; C4-C5-C7-O8 -177°; C5-C7-O8-H24 -2°; C5-C7-C9-C10 52°; hydrogen bond O8-H···O6 1.97 Å, 0.0
- 2: C1-C2-C4-C5 -122°; C2-C4-C5-O6 -118°; C4-C5-C7-O8 -163°; C5-C7-O8-H24 -15°; C5-C7-C9-C10 -77°; hydrogen bond O8-H···O6 1.99 Å, 0.1
- 3: C1-C2-C4-C5 -108°; C2-C4-C5-O6 -93°; C4-C5-C7-O8 -154°; C5-C7-O8-H24 -20°; C5-C7-C9-C10 -65°; hydrogen bond O8-H···O6 2.04 Å, 0.7
- 4: C1-C2-C4-C5 -106°; C2-C4-C5-O6 -83°; C4-C5-C7-O8 -170°; C5-C7-O8-H24 -7°; C5-C7-C9-C10 54°; hydrogen bond O8-H···O6 1.98 Å, 0.7
- 5: C1-C2-C4-C5 14°; C2-C4-C5-O6 -98°; C4-C5-C7-O8 -169°; C5-C7-O8-H24 -10°; C5-C7-C9-C10 55°; hydrogen bond O8-H···O6 1.98 Å, 5.2

### C=C(C)CC(=O)[C@H](O)Oc1ccccc1

- 1: C1-C2-C4-C5 -108°; C2-C4-C5-O6 -108°; C4-C5-C7-O8 -174°; C5-C7-O8-H24 -17°; C5-C7-O9-C10 -162°; hydrogen bond O8-H···O6 2.03 Å, 0.0
- 2: C1-C2-C4-C5 -106°; C2-C4-C5-O6 -96°; C4-C5-C7-O8 -170°; C5-C7-O8-H24 -18°; C5-C7-O9-C10 -164°; hydrogen bond O8-H···O6 2.04 Å, 0.1
- 3: C1-C2-C4-C5 -113°; C2-C4-C5-O6 6°; C4-C5-C7-O8 -171°; C5-C7-O8-H24 -18°; C5-C7-O9-C10 -164°; hydrogen bond O8-H···O6 2.03 Å, 2.6
- 4: C1-C2-C4-C5 17°; C2-C4-C5-O6 -103°; C4-C5-C7-O8 -169°; C5-C7-O8-H24 -20°; C5-C7-O9-C10 -165°; hydrogen bond O8-H···O6 2.04 Å, 3.6
- 5: C1-C2-C4-C5 17°; C2-C4-C5-O6 -104°; C4-C5-C7-O8 -170°; C5-C7-O8-H24 -20°; C5-C7-O9-C10 -163°; hydrogen bond O8-H···O6 2.04 Å, 3.6

### C=C(C)CC(=O)[C@H](O)c1ccc(OC)cc1

- 1: C1-C2-C4-C5 -121°; C2-C4-C5-O6 -113°; C4-C5-C7-O8 -176°; C5-C7-O8-H25 0°; C5-C7-C9-C10 72°; hydrogen bond O8-H···O6 1.97 Å, 0.0
- 2: C1-C2-C4-C5 -121°; C2-C4-C5-O6 -113°; C4-C5-C7-O8 -175°; C5-C7-O8-H25 -1°; C5-C7-C9-C10 -103°; hydrogen bond O8-H···O6 1.96 Å, 0.0
- 3: C1-C2-C4-C5 -112°; C2-C4-C5-O6 -95°; C4-C5-C7-O8 -174°; C5-C7-O8-H25 -1°; C5-C7-C9-C10 69°; hydrogen bond O8-H···O6 1.97 Å, 0.8
- 4: C1-C2-C4-C5 -109°; C2-C4-C5-O6 -12°; C4-C5-C7-O8 178°; C5-C7-O8-H25 5°; C5-C7-C9-C10 -100°; hydrogen bond O8-H···O6 1.96 Å, 3.4
- 5: C1-C2-C4-C5 25°; C2-C4-C5-O6 -113°; C4-C5-C7-O8 176°; C5-C7-O8-H25 5°; C5-C7-C9-C10 -101°; hydrogen bond O8-H···O6 1.96 Å, 4.9